## Geometry and vibrations, computed (gas phase, Å, at the energy minimum)

### O=C(O)CC/C=C\C(F)F, C6H8F2O2

18
O=C(O)CC/C=C\C(F)F
O -0.3115 -1.5371 1.1531
C 0.0385 -1.8875 0.0558
O -0.4550 -2.9840 -0.5476
C 1.0794 -1.1994 -0.7846
C 1.2135 0.2761 -0.4197
C 0.0286 1.0650 -0.8898
C -0.9103 1.6400 -0.1384
C -0.9585 1.6065 1.3493
F -0.5697 2.8152 1.8551
F -2.2474 1.4221 1.7466
H -1.0841 -3.3761 0.0718
H 2.0191 -1.7274 -0.6097
H 0.8319 -1.3360 -1.8364
H 1.3576 0.3689 0.6539
H 2.1084 0.6724 -0.9010
H -0.0662 1.1605 -1.9662
H -1.7196 2.1901 -0.6005
H -0.3548 0.8307 1.8082

Vibrational wavenumbers, cm⁻¹: 20, 44, 61, 86, 170, 202, 288, 336, 428, 455, 499, 535, 580, 612, 650, 680, 770, 825, 876, 975, 1006, 1019, 1056, 1079, 1118, 1141, 1180, 1224, 1250, 1279, 1327, 1354, 1373, 1393, 1430, 1467, 1477, 1498, 1728, 1814, 3055, 3064, 3108, 3126, 3149, 3158, 3188, 3764
Zero-point energy: 3.776 eV
Entropy at 298.15 K (vibrations below 60 cm^-1 counted as 60): 423.9 J/(mol K)
Rotational constants (GHz): 2.187, 0.743, 0.632

### O=C(O)CC/C=C\CO, C6H10O3

19
O=C(O)CC/C=C\CO
O 1.1401 1.1335 0.8398
C 0.8560 0.3084 1.6721
O 1.6965 -0.0218 2.6679
C -0.4433 -0.4407 1.7672
C -1.2674 -0.3628 0.4859
C -0.6217 -1.1353 -0.6252
C -0.1233 -0.6447 -1.7635
C -0.1070 0.7953 -2.1795
O 1.2016 1.3399 -2.1031
H 2.4877 0.5193 2.5502
H -0.9879 -0.0098 2.6102
H -0.2208 -1.4723 2.0406
H -2.2532 -0.7819 0.6955
H -1.4092 0.6803 0.2147
H -0.5276 -2.2026 -0.4484
H 0.3630 -1.3308 -2.4471
H -0.4055 0.8806 -3.2233
H -0.8056 1.3881 -1.5868
H 1.4276 1.3576 -1.1674

Vibrational wavenumbers, cm⁻¹: 41, 58, 100, 133, 203, 240, 312, 336, 459, 512, 528, 548, 584, 634, 670, 744, 826, 870, 950, 976, 1009, 1017, 1060, 1071, 1112, 1171, 1207, 1243, 1259, 1290, 1327, 1352, 1380, 1431, 1433, 1452, 1467, 1487, 1520, 1712, 1807, 3045, 3049, 3057, 3098, 3099, 3122, 3134, 3165, 3768, 3794
Zero-point energy: 4.331 eV
Entropy at 298.15 K (vibrations below 60 cm^-1 counted as 60): 405.5 J/(mol K)
Rotational constants (GHz): 2.404, 1.112, 0.850

### O=C/C=C\CBr, C4H5BrO

11
O=C/C=C\CBr
O 1.4633 2.4764 -0.6216
C 1.0358 1.4016 -0.2594
C -0.2911 0.9082 -0.6532
C -0.7980 -0.2886 -0.3225
C -0.1132 -1.3464 0.4640
Br -0.9592 -1.4991 2.2203
H 1.6411 0.7615 0.4006
H -0.8756 1.5982 -1.2467
H -1.8034 -0.5318 -0.6432
H -0.2346 -2.3235 0.0085
H 0.9348 -1.1566 0.6533

Vibrational wavenumbers, cm⁻¹: 35, 119, 187, 242, 381, 433, 593, 628, 798, 903, 987, 1007, 1021, 1102, 1194, 1235, 1260, 1391, 1452, 1499, 1677, 1742, 2968, 3118, 3168, 3193, 3198
Zero-point energy: 2.203 eV
Entropy at 298.15 K (vibrations below 60 cm^-1 counted as 60): 354.8 J/(mol K)
Rotational constants (GHz): 6.973, 0.823, 0.780

### O=C/C=C/CC(F)F, C5H6F2O

14
O=C/C=C/CC(F)F
O -2.4256 -1.5988 2.4192
C -1.3943 -1.0651 2.0786
C -0.9848 -0.8968 0.6780
C 0.1720 -0.2988 0.3760
C 0.6682 -0.0747 -1.0149
C 0.8519 1.3940 -1.3097
F 1.7886 1.9188 -0.4748
F 1.3105 1.5518 -2.5760
H -0.6881 -0.6627 2.8268
H -1.6563 -1.2787 -0.0809
H 0.8014 0.0613 1.1836
H -0.0268 -0.4848 -1.7456
H 1.6408 -0.5486 -1.1586
H -0.0576 1.9831 -1.2017

Vibrational wavenumbers, cm⁻¹: 51, 69, 132, 161, 216, 324, 332, 483, 510, 553, 600, 822, 882, 1006, 1020, 1040, 1104, 1117, 1149, 1169, 1225, 1289, 1322, 1337, 1405, 1420, 1435, 1476, 1698, 1756, 2932, 3058, 3100, 3124, 3153, 3182
Zero-point energy: 2.830 eV
Entropy at 298.15 K (vibrations below 60 cm^-1 counted as 60): 381.7 J/(mol K)
Rotational constants (GHz): 6.891, 0.702, 0.664